Bond dissociation enthalpy by substituent, computed (gas phase, 298.15 K, machine-learned potential, ±0.03 eV):

substituent	molecule	product	bond dissociation enthalpy (eV)
dimethylamino	Cc1cc2ccc(N(C)C)cc2o1	Cc1cc2c[c]c(N(C)C)cc2o1 + [H]	4.834
tert-butyl	Cc1cc2ccc(C(C)(C)C)cc2o1	Cc1cc2c[c]c(C(C)(C)C)cc2o1 + [H]	4.848
acetyl	CC(=O)c1ccc2cc(C)oc2c1	CC(=O)c1[c]cc2cc(C)oc2c1 + [H]	4.870
isopropyl	Cc1cc2ccc(C(C)C)cc2o1	Cc1cc2c[c]c(C(C)C)cc2o1 + [H]	4.876
cyclopropyl	Cc1cc2ccc(C3CC3)cc2o1	Cc1cc2c[c]c(C3CC3)cc2o1 + [H]	4.880
vinyl	C=Cc1ccc2cc(C)oc2c1	C=Cc1[c]cc2cc(C)oc2c1 + [H]	4.882
phenyl	Cc1cc2ccc(-c3ccccc3)cc2o1	Cc1cc2c[c]c(-c3ccccc3)cc2o1 + [H]	4.897
aminomethyl	Cc1cc2ccc(CN)cc2o1	Cc1cc2c[c]c(CN)cc2o1 + [H]	4.899
H	Cc1cc2ccccc2o1	Cc1cc2c[c]ccc2o1 + [H]	4.906
acetamido	CC(=O)Nc1ccc2cc(C)oc2c1	CC(=O)Nc1[c]cc2cc(C)oc2c1 + [H]	4.917
amino	Cc1cc2ccc(N)cc2o1	Cc1cc2c[c]c(N)cc2o1 + [H]	4.929
hydroxy	Cc1cc2ccc(O)cc2o1	Cc1cc2c[c]c(O)cc2o1 + [H]	4.930
methoxycarbonyl	COC(=O)c1ccc2cc(C)oc2c1	COC(=O)c1[c]cc2cc(C)oc2c1 + [H]	4.950
ethynyl	C#Cc1ccc2cc(C)oc2c1	C#Cc1[c]cc2cc(C)oc2c1 + [H]	4.960
acetoxy	CC(=O)Oc1ccc2cc(C)oc2c1	CC(=O)Oc1[c]cc2cc(C)oc2c1 + [H]	4.960
bromo	Cc1cc2ccc(Br)cc2o1	Cc1cc2c[c]c(Br)cc2o1 + [H]	4.961
chloro	Cc1cc2ccc(Cl)cc2o1	Cc1cc2c[c]c(Cl)cc2o1 + [H]	4.980
methylsulfonyl	Cc1cc2ccc(S(C)(=O)=O)cc2o1	Cc1cc2c[c]c(S(C)(=O)=O)cc2o1 + [H]	4.980
cyano	Cc1cc2ccc(C#N)cc2o1	Cc1cc2c[c]c(C#N)cc2o1 + [H]	4.983
fluoro	Cc1cc2ccc(F)cc2o1	Cc1cc2c[c]c(F)cc2o1 + [H]	5.012

substituent	molecule	product	bond dissociation enthalpy (eV)
acetamido	CC(=O)NCCCC(=O)O	CC(=O)NCC[CH]C(=O)O + [H]	4.065
tert-butyl	CC(C)(C)CCCC(=O)O	CC(C)(C)CC[CH]C(=O)O + [H]	4.072
methoxycarbonyl	COC(=O)CCCC(=O)O	COC(=O)CC[CH]C(=O)O + [H]	4.072
acetoxy	CC(=O)OCCCC(=O)O	CC(=O)OCC[CH]C(=O)O + [H]	4.076
methylthio	CSCCCC(=O)O	CSCC[CH]C(=O)O + [H]	4.076
methoxymethyl	COCCCCC(=O)O	COCCC[CH]C(=O)O + [H]	4.078
hydroxy	O=C(O)CCCO	O=C(O)[CH]CCO + [H]	4.082
acetyl	CC(=O)CCCC(=O)O	CC(=O)CC[CH]C(=O)O + [H]	4.086
peroxycarboxy	O=C(O)CCCC(=O)OO	O=C(O)[CH]CCC(=O)OO + [H]	4.088
amino	NCCCC(=O)O	NCC[CH]C(=O)O + [H]	4.095
propargyl	C#CCCCCC(=O)O	C#CCCC[CH]C(=O)O + [H]	4.096
phenyl	O=C(O)CCCc1ccccc1	O=C(O)[CH]CCc1ccccc1 + [H]	4.096
4-methoxyphenyl	COc1ccc(CCCC(=O)O)cc1	COc1ccc(CC[CH]C(=O)O)cc1 + [H]	4.099
dimethylamino	CN(C)CCCC(=O)O	CN(C)CC[CH]C(=O)O + [H]	4.116
fluoro	O=C(O)CCCF	O=C(O)[CH]CCF + [H]	4.122
mercapto	O=C(O)CCCS	O=C(O)[CH]CCS + [H]	4.123
chloro	O=C(O)CCCCl	O=C(O)[CH]CCCl + [H]	4.132
dimethoxyphosphoryloxy	COP(=O)(OC)OCCCC(=O)O	COP(=O)(OC)OCC[CH]C(=O)O + [H]	4.134
nitrooxy	O=C(O)CCCO[N+](=O)[O-]	O=C(O)[CH]CCO[N+](=O)[O-] + [H]	4.135
hydroxymethyl	O=C(O)CCCCO	O=C(O)[CH]CCCO + [H]	4.147

substituent	molecule	product	bond dissociation enthalpy (eV)
isopropyl	CC(C)C(NC(=O)c1ccccc1)C(C)(C)C	CC(C)C(NC(=O)c1[c]cccc1)C(C)(C)C + [H]	4.789
ethyl	CCC(NC(=O)c1ccccc1)C(C)(C)C	CCC(NC(=O)c1[c]cccc1)C(C)(C)C + [H]	4.789
acetamido	CC(=O)NC(NC(=O)c1ccccc1)C(C)(C)C	CC(=O)NC(NC(=O)c1[c]cccc1)C(C)(C)C + [H]	4.791
H	CC(C)(C)CNC(=O)c1ccccc1	CC(C)(C)CNC(=O)c1[c]cccc1 + [H]	4.791
dimethylamino	CN(C)C(NC(=O)c1ccccc1)C(C)(C)C	CN(C)C(NC(=O)c1[c]cccc1)C(C)(C)C + [H]	4.792
methoxy	COC(NC(=O)c1ccccc1)C(C)(C)C	COC(NC(=O)c1[c]cccc1)C(C)(C)C + [H]	4.799
cyano	CC(C)(C)C(C#N)NC(=O)c1ccccc1	CC(C)(C)C(C#N)NC(=O)c1[c]cccc1 + [H]	4.800
hydroxymethyl	CC(C)(C)C(CO)NC(=O)c1ccccc1	CC(C)(C)C(CO)NC(=O)c1[c]cccc1 + [H]	4.800
cyclopropyl	CC(C)(C)C(NC(=O)c1ccccc1)C1CC1	CC(C)(C)C(NC(=O)c1[c]cccc1)C1CC1 + [H]	4.800
chloro	CC(C)(C)C(Cl)NC(=O)c1ccccc1	CC(C)(C)C(Cl)NC(=O)c1[c]cccc1 + [H]	4.801
bromo	CC(C)(C)C(Br)NC(=O)c1ccccc1	CC(C)(C)C(Br)NC(=O)c1[c]cccc1 + [H]	4.802
trifluoromethyl	CC(C)(C)C(NC(=O)c1ccccc1)C(F)(F)F	CC(C)(C)C(NC(=O)c1[c]cccc1)C(F)(F)F + [H]	4.803
mercapto	CC(C)(C)C(S)NC(=O)c1ccccc1	CC(C)(C)C(S)NC(=O)c1[c]cccc1 + [H]	4.806
carbamoyl	CC(C)(C)C(NC(=O)c1ccccc1)C(N)=O	CC(C)(C)C(NC(=O)c1[c]cccc1)C(N)=O + [H]	4.810
nitro	CC(C)(C)C(NC(=O)c1ccccc1)[N+](=O)[O-]	CC(C)(C)C(NC(=O)c1[c]cccc1)[N+](=O)[O-] + [H]	4.814
methyl	CC(NC(=O)c1ccccc1)C(C)(C)C	CC(NC(=O)c1[c]cccc1)C(C)(C)C + [H]	4.815
methylsulfonyl	CC(C)(C)C(NC(=O)c1ccccc1)S(C)(=O)=O	CC(C)(C)C(NC(=O)c1[c]cccc1)S(C)(=O)=O + [H]	4.819
formyl	CC(C)(C)C(C=O)NC(=O)c1ccccc1	CC(C)(C)C(C=O)NC(=O)c1[c]cccc1 + [H]	4.822
acetoxy	CC(=O)OC(NC(=O)c1ccccc1)C(C)(C)C	CC(=O)OC(NC(=O)c1[c]cccc1)C(C)(C)C + [H]	4.823
aminomethyl	CC(C)(C)C(CN)NC(=O)c1ccccc1	CC(C)(C)C(CN)NC(=O)c1[c]cccc1 + [H]	4.882